**Vibrations, calculated (isolated molecules, harmonic)**

O=C[C@@H](/C=C\F)c1ccc([N+](=O)[O-])cc1, C10H8FNO3

Harmonic vibrations (cm^-1): 19, 23, 54, 60, 68, 148, 156, 190, 214, 260, 323, 334, 398, 417, 485, 528, 534, 624, 652, 680, 706, 732, 764, 780, 811, 853, 869, 872, 924, 936, 986, 997, 999, 1036, 1065, 1121, 1134, 1139, 1201, 1210, 1242, 1254, 1316, 1339, 1346, 1386, 1400, 1424, 1450, 1533, 1587, 1647, 1656, 1723, 1780, 2947, 3062, 3185, 3193, 3213, 3235, 3236, 3241
Zero-point energy: 435 kJ/mol
Entropy at 298.15 K (vibrations below 60 cm^-1 counted as 60): 493.5 J/(mol K)
Rotational constants (GHz): 1.130, 0.308, 0.266

O=C[C@@H](/C=C/O)C1CCC1, C8H12O2

Harmonic vibrations (cm^-1): 52, 72, 84, 122, 139, 186, 226, 300, 345, 357, 411, 451, 558, 601, 706, 783, 816, 828, 894, 916, 937, 963, 966, 984, 1024, 1064, 1096, 1127, 1151, 1176, 1203, 1211, 1247, 1257, 1259, 1272, 1287, 1301, 1304, 1339, 1394, 1406, 1423, 1483, 1490, 1518, 1716, 1775, 2918, 3004, 3048, 3050, 3067, 3069, 3114, 3126, 3136, 3137, 3202, 3824
Zero-point energy: 490 kJ/mol
Entropy at 298.15 K (vibrations below 60 cm^-1 counted as 60): 427.9 J/(mol K)
Rotational constants (GHz): 1.758, 0.849, 0.607

O=C[C@@H](/C=C/O)CC(=O)O, C6H8O4

Harmonic vibrations (cm^-1): 40, 55, 76, 97, 129, 202, 244, 281, 331, 377, 441, 463, 509, 547, 634, 666, 719, 827, 875, 900, 948, 971, 1024, 1105, 1126, 1156, 1169, 1207, 1232, 1290, 1319, 1341, 1359, 1405, 1411, 1438, 1460, 1717, 1779, 1816, 2945, 3059, 3068, 3122, 3139, 3203, 3770, 3821
Zero-point energy: 364 kJ/mol
Entropy at 298.15 K (vibrations below 60 cm^-1 counted as 60): 431.8 J/(mol K)
Rotational constants (GHz): 2.469, 0.648, 0.578

O=C[C@@H](/C=C\O)CC(=O)O, C6H8O4

Harmonic vibrations (cm^-1): 53, 73, 92, 150, 164, 208, 241, 280, 361, 430, 508, 532, 624, 644, 684, 716, 737, 798, 850, 907, 950, 968, 1011, 1025, 1110, 1139, 1174, 1225, 1266, 1294, 1342, 1377, 1409, 1416, 1429, 1455, 1462, 1694, 1750, 1806, 3007, 3073, 3091, 3119, 3193, 3214, 3580, 3769
Zero-point energy: 367 kJ/mol
Entropy at 298.15 K (vibrations below 60 cm^-1 counted as 60): 416.0 J/(mol K)
Rotational constants (GHz): 2.374, 0.842, 0.782

O=C[C@@H](/C=C/O)CO, C5H8O3

Harmonic vibrations (cm^-1): 65, 92, 138, 173, 229, 242, 361, 374, 397, 457, 508, 549, 708, 827, 856, 938, 971, 1028, 1085, 1121, 1127, 1150, 1197, 1227, 1296, 1341, 1346, 1392, 1408, 1416, 1435, 1507, 1717, 1765, 2944, 3020, 3035, 3111, 3137, 3203, 3813, 3821
Zero-point energy: 338 kJ/mol
Entropy at 298.15 K (vibrations below 60 cm^-1 counted as 60): 387.0 J/(mol K)
Rotational constants (GHz): 3.990, 1.019, 0.864

O=C[C@@H](/C=C\O)c1ccc(Cl)cc1, C10H9ClO2

Harmonic vibrations (cm^-1): 40, 61, 68, 139, 158, 180, 209, 232, 291, 352, 370, 416, 424, 502, 512, 535, 638, 640, 675, 730, 734, 745, 842, 844, 885, 961, 965, 970, 984, 1034, 1044, 1072, 1121, 1122, 1136, 1200, 1216, 1250, 1267, 1295, 1320, 1353, 1398, 1406, 1437, 1447, 1532, 1621, 1648, 1689, 1748, 2965, 3038, 3178, 3182, 3198, 3213, 3214, 3218, 3640
Zero-point energy: 438 kJ/mol
Entropy at 298.15 K (vibrations below 60 cm^-1 counted as 60): 457.3 J/(mol K)
Rotational constants (GHz): 2.203, 0.279, 0.272